## Geometry (calculated, gas phase, Å, at the energy minimum)

### N[C@@]12C[C@@H](S(N)(=O)=O)[C@H](C(F)F)C[C@@H]1O[C@@H]2Cl, C8H13ClF2N2O3S

30
C8H13ClF2N2O3S
C -0.5366 -0.2660 0.8373
O 2.2777 -0.8521 -1.9573
H 1.5229 2.3331 -1.6131
H -1.5560 0.1107 -1.0430
C -1.1440 -0.7459 -0.4999
F -2.8271 -2.0700 -1.4616
H -1.4524 1.2137 3.6837
H 0.4022 2.3232 -0.4141
C -2.2973 -1.7019 -0.2661
C 0.9396 -0.3377 -1.7463
H 3.4212 0.8526 -1.5447
N 1.3268 2.0054 -0.6762
H 1.2720 0.7254 1.5479
C 1.4420 0.5736 -0.5902
O -1.3117 2.2373 0.6330
H -0.6784 -1.0418 1.5919
S -1.5102 1.0919 1.4712
H 0.4461 -2.1820 -0.7922
H -3.0913 -1.2934 0.3516
O -2.8281 0.5918 1.7113
H 1.4861 -0.8957 0.9488
H -0.5064 -1.8629 -2.2369
F -1.8366 -2.8383 0.3310
N -0.8194 1.4065 2.9216
H 0.6059 0.2363 -2.6144
C 2.8296 0.0829 -1.0516
C -0.0598 -1.4007 -1.3590
H -0.4148 2.3305 2.9589
C 0.9707 0.0434 0.7544
Cl 3.9272 -0.6697 0.1242

Rotational constants (GHz): 0.511, 0.303, 0.232

### N[C@@]12CC[C@@H](C(F)F)[C@@H]1O2, C6H9F2NO

19
C6H9F2NO
C -0.5484 -0.8966 0.6694
H -1.5704 -1.0831 -1.2146
H 0.5300 2.8963 -1.3319
C -0.5437 -1.0723 -0.8617
H -0.3785 1.0447 1.8244
N 0.6839 2.4193 -0.4538
H 0.4357 3.0489 0.2962
F 0.6950 -1.2489 2.6371
C -0.5227 0.6043 0.8463
H 1.6174 -1.1192 0.8823
H -0.0764 -2.0081 -1.1607
O -1.4645 1.2800 -0.0083
H 1.2620 -0.0001 -1.4979
F 0.6774 -2.8488 1.1482
C -0.0650 1.2297 -0.3877
C 0.6823 -1.4977 1.2980
C 0.1862 0.1612 -1.4206
H -1.4169 -1.3585 1.1397
H -0.1834 0.4489 -2.4046

Rotational constants (GHz): 2.469, 0.916, 0.817

### N[C@@]12CC[C@@H](Cc3ccc(CCO)cc3)C[C@H]1C[C@@H](C(=O)O)CC2, C20H29NO3

53
C20H29NO3
H -1.0404 0.9322 -1.2945
C -5.1129 -3.3583 2.1665
C 1.9657 3.5749 0.1286
C -5.5341 -4.7603 1.7355
H 7.0708 4.0176 -0.8939
O 5.9666 2.4828 -2.1302
H 4.2070 0.5693 -1.0118
H 2.2444 -0.9414 -0.9027
C 0.2540 -0.4273 -0.2490
H -0.6962 2.8851 0.2022
H 3.1687 4.1646 -1.5534
C -2.6151 -3.0960 1.9137
H -3.0265 -1.4611 -1.5471
O -4.5366 -5.7289 2.0015
C 2.2168 1.1574 -0.4348
H 4.4395 2.4373 0.5987
C -4.0265 -2.3021 0.1521
H -5.9477 -2.6761 1.9933
H -0.5059 -2.8939 1.5927
H 3.7923 4.7185 0.0015
H 3.4137 1.6358 -2.1601
H -3.7419 -5.4656 1.5296
H 2.1018 3.3716 1.1947
C -0.4005 -1.6825 -0.8338
C 3.3153 3.8829 -0.5098
C -3.9007 -2.8909 1.4104
H -5.7933 -4.7544 0.6719
H 0.2345 1.8904 1.3140
C 1.5513 -0.0998 -0.9845
H -4.9061 -3.3702 3.2371
C -1.4933 -2.7219 1.1817
H 0.5039 1.9736 -2.3778
H -0.6714 -1.4855 -1.8747
H -5.0139 -2.1310 -0.2591
H 0.5074 -0.6350 0.7983
O 6.2549 3.8711 -0.3992
C -0.6912 0.7719 -0.2679
C 4.2279 2.6502 -0.4547
C 5.5499 2.9567 -1.1056
H 2.3976 0.9846 0.6349
H -2.4947 -3.5501 2.8893
C 3.5582 1.4431 -1.0971
N 1.0232 2.7084 -1.9162
C -0.0127 2.0331 0.2570
C -1.6194 -2.1275 -0.0737
C 1.2729 2.3710 -0.5087
H -1.5820 0.5545 0.3236
H 1.3101 4.4478 0.0556
C -2.9041 -1.9237 -0.5757
H 1.3495 0.0222 -2.0551
H -6.4122 -5.0752 2.2958
H 0.4441 3.5388 -1.9639
H 0.3376 -2.4886 -0.8451

Rotational constants (GHz): 0.820, 0.071, 0.069

### N[C@@]12CC[C@@H](Nc3cnncn3)C[C@@H]1CO[C@@H]2/C=N/O/C=N/O, C13H19N7O3

42
C13H19N7O3
O -0.6714 -2.6018 -1.1929
H 2.0198 2.4035 4.6974
C -0.8427 0.9053 -5.4370
N 1.8374 -0.8189 3.7754
H 1.4682 -0.6266 1.3143
C 1.7350 0.4982 3.6598
C -0.6253 -2.3816 0.2283
H -1.1913 -3.1657 0.7307
C 2.3093 -1.2362 4.9609
O -0.8194 3.0606 -5.0989
H 0.2320 1.9251 0.1987
H -1.8822 1.1788 -1.9843
C 0.3884 0.1934 -1.0648
H -0.6410 -0.8481 2.5625
H -1.0108 3.6403 -4.3595
H 0.1481 -1.5915 -3.4547
H 2.4126 -2.3058 5.0848
H 0.4399 0.7695 -1.9912
H -1.2356 0.6515 1.8502
C 0.8062 0.2367 1.3937
C 2.0982 1.3246 4.7565
C -1.2196 -0.9935 0.4852
C -0.6223 -0.2329 1.6611
C -1.3443 -1.5105 -1.7853
H 0.4156 -2.4533 0.5452
C -1.0493 -0.2978 -0.8706
C 0.8689 1.0411 0.1063
H 1.8919 1.3764 -0.0687
N -1.6231 -0.6434 -3.9543
N -1.0285 1.7817 -4.5341
N 2.6617 -0.5106 6.0050
H -2.4295 -1.6668 -1.8006
H 1.0498 -0.6692 -1.1808
H -2.2949 -1.1058 0.6545
H -0.5481 1.1279 -6.4546
C -0.8577 -1.2933 -3.1744
N 1.3086 1.0372 2.4980
N 2.5415 0.8304 5.8836
O -0.9586 -0.4138 -5.2037
H 1.1195 2.0247 2.4864
H -2.9086 0.5344 -0.8949
N -1.9483 0.8260 -1.0330

Rotational constants (GHz): 0.631, 0.105, 0.095